# Enthalpies of isomers of C9H15NO3, calculated (gas phase, 298.15 K, ±0.2 kcal/mol)

isomer: enthalpy above the lowest of these (kcal/mol)
CO/C(CC1CCC1)=N\CC(=O)O: 2.9
CO/C(CC1CCC1)=N/CC(=O)O: 0.0